**Computed electron affinities of radicals (gas phase, 298.15 K, ±2 kJ/mol)**

radical,anion,electron affinity (kJ/mol)
[CH2]S(=O)c1cc(OC)[nH]n1,[CH2-]S(=O)c1cc(OC)[nH]n1,167.1
COC1=CC(S(C)=O)=N[N]1,COc1cc(S(C)=O)n[n-]1,298.1
COc1cc([S])[nH]n1,COc1cc([S-])[nH]n1,244.5
COC1=N[N]C(S)=C1,COc1cc(S)[n-]n1,251.8
COC1=N[N]C(SC)=C1,COc1cc(SC)[n-]n1,248.2
COC1=CC([N+](=O)[O-])=N[N]1,COc1cc([N+](=O)[O-])n[n-]1,342.9
COC1=N[N]C=C1,COc1cc[n-]n1,242.4
COc1ccc(-c2cc([NH])n[nH]2)cc1,COc1ccc(-c2cc([NH-])n[nH]2)cc1,135.6
COc1ccc(C2=CC(N)=N[N]2)cc1,COc1ccc(-c2cc(N)n[n-]2)cc1,224.3